# Conformers, computed (isolated molecules, atoms numbered as in the SMILES, hydrogens last, ±0.4 kJ/mol)

## N#Cc1ccc(COC(=O)/C=C/C(=O)O)cc1

| conformer | shape | ΔE (kJ/mol) |
| --- | --- | --- |
| 1 | C5-C6-C7-O8 82°; C6-C7-O8-C9 84°; C7-O8-C9-O10 1°; O8-C9-C11-C12 -179°; C11-C12-C13-O14 0° | 0.00 |
| 2 | C5-C6-C7-O8 -82°; C6-C7-O8-C9 -84°; C7-O8-C9-O10 -1°; O8-C9-C11-C12 178°; C11-C12-C13-O14 178° | 1.46 |
| 3 | C5-C6-C7-O8 -96°; C6-C7-O8-C9 85°; C7-O8-C9-O10 3°; O8-C9-C11-C12 9°; C11-C12-C13-O14 2° | 2.70 |
| 4 | C5-C6-C7-O8 -90°; C6-C7-O8-C9 -180°; C7-O8-C9-O10 0°; O8-C9-C11-C12 180°; C11-C12-C13-O14 0° | 3.74 |
| 5 | C5-C6-C7-O8 120°; C6-C7-O8-C9 180°; C7-O8-C9-O10 0°; O8-C9-C11-C12 -179°; C11-C12-C13-O14 -179° | 5.01 |

## N#Cc1ccc(COC(=O)/C=C\C(=O)O)cc1

| conformer | shape | ΔE (kJ/mol) |
| --- | --- | --- |
| 1 | C5-C6-C7-O8 -106°; C6-C7-O8-C9 81°; C7-O8-C9-O10 2°; O8-C9-C11-C12 -178°; C11-C12-C13-O14 177°; hydrogen bond O15-H···O10 1.65 Å | 0.00 |
| 2 | C5-C6-C7-O8 82°; C6-C7-O8-C9 178°; C7-O8-C9-O10 0°; O8-C9-C11-C12 178°; C11-C12-C13-O14 -179°; hydrogen bond O15-H···O10 1.65 Å | 2.96 |
| 3 | C5-C6-C7-O8 -60°; C6-C7-O8-C9 161°; C7-O8-C9-O10 8°; O8-C9-C11-C12 75°; C11-C12-C13-O14 6° | 4.41 |
| 4 | C5-C6-C7-O8 59°; C6-C7-O8-C9 74°; C7-O8-C9-O10 4°; O8-C9-C11-C12 33°; C11-C12-C13-O14 43° | 8.65 |

## N#Cc1cc(F)cc(C2CC2)n1

| conformer | shape | ΔE (kJ/mol) |
| --- | --- | --- |
| 1 | C7-C8-C9-C10 -145° | 0.00 |
| 2 | C7-C8-C9-C10 35° | 7.43 |